Calculated geometry and vibrations of CC(=O)N(C(=O)c1cnncn1)C(=O)c1nnon1, C8H5N7O4 (isolated molecules, Å, at the energy minimum)

24
CC(=O)N(C(=O)c1cnncn1)C(=O)c1nnon1
O -0.2634 1.0660 2.8250
C -0.2579 1.3955 0.2140
H 3.0650 -1.0045 -1.9833
H 0.5400 -1.9688 2.2767
C -0.4049 -0.6039 -3.1229
N 0.5316 -0.9055 -4.0176
C -1.7065 1.4893 0.5142
C 1.0276 -0.5493 -1.4080
N -2.4194 2.5523 0.2967
O 0.3091 2.1558 -0.5155
N -3.6466 0.8612 1.0904
N -2.4698 0.4491 1.0016
C 0.2713 0.1615 2.2341
C 0.7582 -1.0940 2.8835
H 0.2706 -1.1632 3.8502
O -3.6644 2.1985 0.6578
O 2.2815 -1.0123 0.5315
H 1.8361 -1.0438 3.0153
N -0.2221 -0.4072 -1.8133
N 0.4096 0.2871 0.8206
C 2.0426 -0.8763 -2.3051
C 1.3337 -0.4373 0.0583
N 1.7884 -1.0406 -3.5982
H -1.4102 -0.5094 -3.5060

Harmonic vibrations (cm^-1): 23, 40, 51, 64, 75, 111, 124, 160, 171, 177, 205, 226, 260, 300, 350, 360, 383, 413, 432, 506, 559, 586, 633, 640, 658, 662, 689, 728, 747, 784, 814, 878, 924, 948, 962, 986, 1004, 1011, 1048, 1064, 1066, 1100, 1120, 1163, 1233, 1260, 1268, 1318, 1323, 1360, 1412, 1468, 1472, 1473, 1486, 1564, 1575, 1601, 1773, 1785, 1809, 3072, 3155, 3178, 3218, 3223
Zero-point energy: 4.106 eV
Entropy at 298.15 K (vibrations below 60 cm^-1 counted as 60): 540.6 J/(mol K)
Rotational constants (GHz): 0.595, 0.322, 0.239